Computed conformers of CCO[C@@H]1NCCC[C@@H]2CC[C@H]21 (isolated molecules, atoms numbered as in the SMILES, hydrogens last, from a machine-learned potential, ±0.004 eV)

conformer: shape | ΔE (eV)
- 1: C1-C2-O3-C4 177°; C2-O3-C4-N5 -67° | 0.000
- 2: C1-C2-O3-C4 68°; C2-O3-C4-N5 -98° | 0.077
- 3: C1-C2-O3-C4 -179°; C2-O3-C4-N5 55° | 0.102
- 4: C1-C2-O3-C4 177°; C2-O3-C4-N5 -72° | 0.117
- 5: C1-C2-O3-C4 -167°; C2-O3-C4-N5 62° | 0.119